## Computed geometry (isolated molecules, Å, at the energy minimum)

### COc1ccc(CS)cc1, C8H10OS

Rotational constants (GHz): 3.556, 0.506, 0.476

20
COc1ccc(CS)cc1 C8H10OS
C -1.58 -3.04 -0.85
O -1.03 -2.49 0.33
C -0.56 -1.22 0.26
C -0.59 -0.43 -0.88
C -0.08 0.87 -0.83
C 0.46 1.39 0.33
C 1.02 2.78 0.36
S 2.84 2.83 0.49
C 0.48 0.58 1.47
C -0.02 -0.70 1.44
H -2.44 -2.46 -1.19
H -1.89 -4.05 -0.60
H -0.84 -3.07 -1.65
H -1.00 -0.80 -1.81
H -0.11 1.48 -1.73
H 0.71 3.33 -0.53
H 0.67 3.33 1.23
H 3.08 2.03 -0.55
H 0.91 0.96 2.39
H -0.01 -1.33 2.32

### NNc1cnc2[nH]ccc2n1, C6H7N5

Rotational constants (GHz): 2.873, 0.811, 0.635

18
NNc1cnc2[nH]ccc2n1 C6H7N5
N 2.90 -1.36 -1.22
N 1.75 -1.96 -0.67
C 0.69 -1.14 -0.30
C -0.57 -1.76 -0.02
N -1.63 -1.07 0.37
C -1.40 0.23 0.48
N -2.30 1.20 0.87
C -1.66 2.41 0.85
C -0.36 2.26 0.45
C -0.18 0.86 0.21
N 0.90 0.16 -0.20
H 2.63 -0.48 -1.63
H 3.50 -1.12 -0.44
H 1.47 -2.77 -1.20
H -0.68 -2.83 -0.13
H -3.25 1.03 1.13
H -2.19 3.31 1.12
H 0.37 3.04 0.34

### O=C(COc1ccccc1)O/N=C/O, C9H9NO4

Rotational constants (GHz): 0.947, 0.464, 0.371

23
O=C(COc1ccccc1)O/N=C/O C9H9NO4
O -2.70 -0.83 -1.61
C -2.13 -0.69 -0.57
C -2.34 0.51 0.34
O -1.33 0.73 1.29
C -0.11 1.12 0.83
C 0.20 1.33 -0.51
C 1.49 1.73 -0.85
C 2.47 1.91 0.12
C 2.15 1.69 1.46
C 0.87 1.30 1.82
O -1.24 -1.55 -0.02
N -1.08 -2.72 -0.81
C 0.13 -3.10 -0.69
O 0.54 -4.22 -1.28
H -3.25 0.34 0.90
H -2.49 1.38 -0.30
H -0.53 1.20 -1.29
H 1.73 1.89 -1.89
H 3.47 2.21 -0.16
H 2.89 1.83 2.23
H 0.60 1.13 2.85
H 0.88 -2.58 -0.12
H -0.21 -4.60 -1.75